**Reaction energies (computed, gas phase, 298.15 K, ±0.9 kcal/mol)**

| reaction | type | ΔH (kcal/mol) | Gibbs energy of reaction (kcal/mol) |
| --- | --- | --- | --- |
| CNS(=O)(=O)c1cccc(C2CC2)c1[N+](=O)[O-] + water (O) = CNS(=O)(=O)c1cccc(C2CC2)c1 + nitric acid (O[N+](=O)[O-]) | reverse of the nitration of the aromatic ring with nitric acid | 23.3 | 21.5 |